Enthalpies of homolysis, computed (isolated molecules, 298.15 K, ±0.02 eV)

**CC(C)(C)C1CCCC(C2CC2)N1**

bond	radicals formed	enthalpy of homolysis (eV)
C-C	tert-butyl radical (C[C](C)C) + [CH]1CCCC(C2CC2)N1	3.403
C-C	methyl radical ([CH3]) + C[C](C)C1CCCC(C2CC2)N1	3.770
C-H	CC(C)(C)C1CCC[C](C2CC2)N1 + hydrogen atom ([H])	3.933
C-H	CC(C)(C)[C]1CCCC(C2CC2)N1 + hydrogen atom ([H])	3.954
C-C	CC(C)(C)C1CCC[CH]N1 + [CH]1CC1	4.039
N-H	CC(C)(C)C1CCCC(C2CC2)[N]1 + hydrogen atom ([H])	4.079
C-H	CC(C)(C)C1C[CH]CC(C2CC2)N1 + hydrogen atom ([H])	4.292
C-H	CC(C)(C)C1[CH]CCC(C2CC2)N1 + hydrogen atom ([H])	4.325
C-H	CC(C)(C)C1CC[CH]C(C2CC2)N1 + hydrogen atom ([H])	4.369
C-H	[CH2]C(C)(C)C1CCCC(C2CC2)N1 + hydrogen atom ([H])	4.415
C-H	CC(C)(C)C1CCCC([C]2CC2)N1 + hydrogen atom ([H])	4.667
C-H	CC(C)(C)C1CCCC(C2[CH]C2)N1 + hydrogen atom ([H])	4.727

**2-aminopyridine (Nc1ccccn1)**

bond	radicals formed	enthalpy of homolysis (eV)
N-H	[NH]c1ccccn1 + hydrogen atom ([H])	4.120
C-N	amino radical ([NH2]) + [c]1ccccn1	4.552
C-H	Nc1ccc[c]n1 + hydrogen atom ([H])	4.659
C-H	Nc1c[c]ccn1 + hydrogen atom ([H])	4.856
C-H	Nc1[c]cccn1 + hydrogen atom ([H])	4.894
C-H	Nc1cc[c]cn1 + hydrogen atom ([H])	4.966

**C(=NC1CCCc2scnc21)c1cc[nH]c1**

bond	radicals formed	enthalpy of homolysis (eV)
C-N	[N]=Cc1cc[nH]c1 + [CH]1CCCc2scnc21	2.847
C-H	C(=N[C]1CCCc2scnc21)c1cc[nH]c1 + hydrogen atom ([H])	3.398
C-H	[CH]1CCC(N=Cc2cc[nH]c2)c2ncsc21 + hydrogen atom ([H])	3.697
N-H	C1=CC(C=NC2CCCc3scnc32)=C[N]1 + hydrogen atom ([H])	4.076
C-H	[C](=NC1CCCc2scnc21)c1cc[nH]c1 + hydrogen atom ([H])	4.260
C-H	[CH]1Cc2scnc2C(N=Cc2cc[nH]c2)C1 + hydrogen atom ([H])	4.328
C-H	[CH]1CCc2scnc2C1N=Cc1cc[nH]c1 + hydrogen atom ([H])	4.363
C-H	[c]1nc2c(s1)CCCC2N=Cc1cc[nH]c1 + hydrogen atom ([H])	4.806
C-C	[CH]=NC1CCCc2scnc21 + [c]1cc[nH]c1	4.965
C-H	[c]1cc(C=NC2CCCc3scnc32)c[nH]1 + hydrogen atom ([H])	5.187
C-H	[c]1[nH]ccc1C=NC1CCCc2scnc21 + hydrogen atom ([H])	5.203
C-H	[c]1c[nH]cc1C=NC1CCCc2scnc21 + hydrogen atom ([H])	5.218